**Torsional profiles, computed (isolated molecules, the rest relaxed at each angle, atoms numbered as in the SMILES, hydrogens last, ±0.1 kcal/mol)**

C#CC/C(C)=C/[SiH3]

C2-C3-C4-C5 angle (degrees)	torsional energy (kcal/mol)
0	2.5
30	1.3
60	0.4
90	1.5
120	2.6
150	1.2
180	0.0
210	1.2
240	2.6
270	1.5
300	0.4
330	1.3

C=C/C=N/[S@@](C)=O

C3-N4-S5-C6 angle (degrees)	torsional energy (kcal/mol)
0	10.4
30	9.6
60	8.6
90	6.5
120	5.5
150	5.6
180	5.7
210	2.1
240	0.0
270	2.7
300	8.3
330	11.4

CC#C/C=C/[N+](=O)[O-]

C4-C5-N6-O7 angle (degrees)	torsional energy (kcal/mol)
0	0.0
30	1.1
60	3.9
90	6.0
120	3.9
150	1.0
180	0.0
210	1.0
240	3.9
270	6.0
300	3.9
330	1.1

COC(=O)c1cc(C#N)[nH]n1

O2-C3-C5-C6 angle (degrees)	torsional energy (kcal/mol)
0	0.7
30	1.6
60	3.9
90	5.3
120	3.6
150	1.1
180	0.0
210	1.1
240	3.6
270	5.3
300	3.9
330	1.6